Calculated positions (bohr), displacements from the relaxed shape (bohr), forces (hartree/bohr, ±0.00018) and work on the way back, half of force times distance (hartree), distorted molecules. Atoms in the order of the SMILES, hydrogens last

## N[C@@H](C=O)C(=O)NCC(F)(F)F

19
positions, displacements, forces, work
N 2.058 -0.383 3.402 -0.028 0.061 -0.218 0.0089 -0.0031 0.0972 0.0108
C 0.105 -2.127 2.731 0.105 -0.161 0.003 -0.0878 0.1643 -0.0069 0.0178
C -2.251 -1.907 4.777 -0.066 0.015 0.188 0.0948 -0.0027 -0.0517 0.0080
O -1.706 -1.036 6.761 0.297 -0.065 0.110 -0.0143 0.0155 0.0333 0.0008
C -0.891 -1.195 -0.170 0.175 -0.068 -0.341 -0.1068 -0.1250 0.1340 0.0279
O -2.986 -2.395 -0.815 -0.266 -0.053 0.051 0.0882 0.0525 -0.0115 0.0134
N 0.110 0.930 -0.485 0.170 -0.114 0.227 -0.0759 0.0416 -0.1803 0.0293
C -0.772 1.977 -3.020 0.018 -0.104 0.084 0.0368 0.0795 0.0080 0.0035
C 1.279 1.588 -5.097 0.010 -0.164 -0.043 -0.0048 0.1381 0.0601 0.0126
F 1.797 -0.598 -5.502 -0.026 0.074 -0.052 0.0172 -0.1213 -0.0361 0.0038
F 3.525 2.736 -4.368 0.118 -0.167 -0.036 -0.0086 -0.0038 0.0091 0.0004
F 0.668 2.937 -7.133 0.101 0.175 0.124 -0.0137 -0.0121 -0.0152 0.0027
H 1.734 0.269 5.545 -0.016 0.212 0.104 0.0001 -0.0231 -0.0767 0.0064
H 3.497 -1.559 3.760 -0.235 -0.163 0.207 0.0249 0.0025 -0.0025 0.0034
H 0.320 -3.853 2.339 -0.154 0.108 -0.122 0.0377 -0.1437 -0.0138 0.0098
H -3.853 -2.807 4.150 0.089 -0.010 0.235 -0.0510 -0.0168 -0.0073 0.0030
H 1.249 1.760 0.574 -0.068 -0.059 0.215 0.0601 0.0282 0.0526 -0.0028
H -1.041 4.317 -2.941 0.153 0.223 0.015 0.0036 -0.0678 0.0009 0.0073
H -2.449 1.034 -3.670 0.016 -0.052 0.089 -0.0093 -0.0027 0.0066 -0.0003

Sum of the work: 0.1579 hartree. Energy above the relaxed shape: 0.1639 hartree

## C=C(C)C[C@@H](C#N)B(O)O

20
positions, displacements, forces, work
C -1.236 -3.450 -1.144 0.042 0.034 -0.079 -0.0367 -0.0377 0.0172 0.0021
C 0.115 -1.486 -1.853 0.007 0.050 0.022 -0.0156 -0.0046 -0.0371 0.0006
C -0.320 -0.246 -4.350 0.075 0.006 0.004 -0.0361 0.0146 -0.0176 0.0013
C 2.209 -0.550 -0.396 -0.074 0.005 -0.081 0.0304 -0.0100 0.0715 0.0040
C 1.442 1.741 1.553 -0.092 0.123 0.054 0.0174 -0.0283 -0.0428 0.0037
C 0.659 3.945 0.087 0.028 0.080 -0.098 -0.0473 0.0825 -0.0325 -0.0042
N -0.212 5.811 -0.929 0.034 0.177 -0.168 0.0408 -0.0845 0.0436 0.0104
B -0.508 0.619 3.505 0.018 -0.102 -0.011 -0.0403 0.0532 -0.0058 0.0030
O -2.821 1.870 3.887 -0.051 -0.027 -0.005 0.0263 -0.0403 0.0139 0.0002
O 0.128 -1.325 4.925 0.029 -0.011 -0.022 0.0062 -0.0241 0.0134 -0.0001
H -2.949 -4.244 -2.179 -0.091 -0.062 -0.021 0.0291 0.0157 0.0109 0.0019
H -0.818 -4.380 0.680 0.039 0.040 -0.022 -0.0027 0.0049 -0.0122 -0.0002
H -2.056 -1.180 -5.367 -0.036 -0.097 -0.067 0.0347 0.0219 0.0180 0.0023
H 1.349 -0.355 -5.582 0.104 0.082 0.008 -0.0045 -0.0031 0.0037 0.0003
H -0.666 1.854 -4.041 0.073 0.090 0.069 -0.0001 -0.0260 -0.0084 0.0015
H 3.780 -0.104 -1.570 -0.021 -0.195 -0.020 0.0105 0.0161 -0.0104 0.0016
H 3.037 -2.118 0.888 0.012 -0.051 0.022 -0.0182 0.0244 -0.0166 0.0009
H 3.181 2.231 2.475 -0.042 0.059 -0.080 0.0094 0.0029 0.0086 0.0005
H -3.016 3.256 2.808 0.037 -0.055 0.020 -0.0040 0.0210 -0.0164 0.0008
H -1.181 -1.827 6.079 0.031 -0.088 -0.050 0.0008 0.0011 -0.0007 0.0000

Sum of the work: 0.0307 hartree. Energy above the relaxed shape: 0.0321 hartree